## Deprotonation enthalpies, computed (isolated molecules, 298.15 K, machine-learned potential, ±1.9 kJ/mol)

### NCc1ncccn1

ion formed,atom,deprotonation enthalpy (kJ/mol)
[NH-]Cc1ncccn1,N,1632.8

### Nc1ccc(-c2ccncn2)cc1

ion formed,atom,deprotonation enthalpy (kJ/mol)
[NH-]c1ccc(-c2ccncn2)cc1,N,1464.9

### Nc1ccnc(N)n1

ion formed,atom,deprotonation enthalpy (kJ/mol)
[NH-]c1ccnc(N)n1,N,1486.4
[NH-]c1nccc(N)n1,N,1522.5

### Nc1ccnc(O)n1

ion formed,atom,deprotonation enthalpy (kJ/mol)
Nc1ccnc([O-])n1,O,1447.9
[NH-]c1ccnc(O)n1,N,1466.5

### Nc1ccnc(S)n1

ion formed,atom,deprotonation enthalpy (kJ/mol)
Nc1ccnc([S-])n1,S,1432.9
[NH-]c1ccnc(S)n1,N,1455.3

### Nc1nccc(B(O)O)n1

ion formed,atom,deprotonation enthalpy (kJ/mol)
Nc1nccc(B([O-])O)n1,O,1478.0
[NH-]c1nccc(B(O)O)n1,N,1490.5